## Calculated conformers (isolated molecules, atoms numbered as in the SMILES, hydrogens last, ±0.4 kJ/mol)

### C(=N/c1cc2sccc2cn1)/[C@H]1CCCCC[C@H]2CCC[C@H]21

conformer,shape,ΔE (kJ/mol)
1,C1-N2-C3-C4 -126°; N2-C1-C12-C13 129°,0.00
2,C1-N2-C3-C4 -125°; N2-C1-C12-C13 128°,0.06
3,C1-N2-C3-C4 128°; N2-C1-C12-C13 110°,1.51
4,C1-N2-C3-C4 118°; N2-C1-C12-C13 141°,2.72
5,C1-N2-C3-C4 120°; N2-C1-C12-C13 114°,5.41

### C(=N/c1cc[nH]c1)/N1CCCO1

conformer,shape,ΔE (kJ/mol)
1,C1-N2-C3-C4 34°; N2-C1-N8-C9 57°,0.00
2,C1-N2-C3-C4 153°; N2-C1-N8-C9 -58°,2.18
3,C1-N2-C3-C4 -149°; N2-C1-N8-C9 56°,2.24
4,C1-N2-C3-C4 -39°; N2-C1-N8-C9 -55°,6.92
5,C1-N2-C3-C4 157°; N2-C1-N8-C9 -147°,13.42

### C(=N\c1cc[nH]c1)/N1CCCO1

conformer,shape,ΔE (kJ/mol)
1,C1-N2-C3-C4 -146°; N2-C1-N8-C9 -24°,0.00
2,C1-N2-C3-C4 140°; N2-C1-N8-C9 -27°,2.91
3,C1-N2-C3-C4 -142°; N2-C1-N8-C9 -135°,17.87

### C(=N/c1cc[nH]n1)/[C@H]1COCSC1

conformer,shape,ΔE (kJ/mol)
1,C1-N2-C3-C4 -144°; N2-C1-C8-C9 142°; C1 on C8 axial,0.00
2,C1-N2-C3-C4 -137°; N2-C1-C8-C9 65°; C1 on C8 axial,4.45
3,C1-N2-C3-C4 -142°; N2-C1-C8-C9 142°,15.82
4,C1-N2-C3-C4 145°; N2-C1-C8-C9 93°,17.84

### C(=N\c1cc[nH]n1)/[C@H]1COCSC1

conformer,shape,ΔE (kJ/mol)
1,C1-N2-C3-C4 -158°; N2-C1-C8-C9 -9°; C1 on C8 equatorial,0.00
2,C1-N2-C3-C4 -158°; N2-C1-C8-C9 111°; C1 on C8 equatorial,3.77
3,C1-N2-C3-C4 -154°; N2-C1-C8-C9 -166°; C1 on C8 axial,5.63
4,C1-N2-C3-C4 -152°; N2-C1-C8-C9 132°; C1 on C8 axial,5.79
5,C1-N2-C3-C4 151°; N2-C1-C8-C9 74°; C1 on C8 axial,6.35

### C(=N/c1ccc(N[C@H]2CCCCCS2)cc1)/C1CCCCCC1

conformer,shape,ΔE (kJ/mol)
1,C1-N2-C3-C4 99°; C5-C6-N7-C8 -92°; C6-N7-C8-C9 -69°; N2-C1-C17-C18 102°,0.00
2,C1-N2-C3-C4 89°; C5-C6-N7-C8 18°; C6-N7-C8-C9 152°; N2-C1-C17-C18 110°,4.29
3,C1-N2-C3-C4 72°; C5-C6-N7-C8 14°; C6-N7-C8-C9 155°; N2-C1-C17-C18 -89°,15.59
4,C1-N2-C3-C4 74°; C5-C6-N7-C8 -163°; C6-N7-C8-C9 151°; N2-C1-C17-C18 -90°,17.00
5,C1-N2-C3-C4 -96°; C5-C6-N7-C8 -166°; C6-N7-C8-C9 154°; N2-C1-C17-C18 -61°,18.66